Bonds broken and formed (calculated, gas phase, 298.15 K, bond dissociation enthalpies in kJ/mol, machine-learned potential, ±2 kJ/mol)

N#Cc1ccc(C(=N)CC2CCC2)cc1 + [H][H] → CC(=N)c1ccc(C#N)cc1 + C1CCC1
Broken: C-C in N#Cc1ccc(C(=N)CC2CCC2)cc1 343, H-H in [H][H] 435
Formed: C-H in CC(=N)c1ccc(C#N)cc1 392, C-H in C1CCC1 418
ΔH = 778 - 810 = -32 kJ/mol

N=C(C=O)CB(O)O + ClCl → Cl + N=C(C=O)C(Cl)B(O)O
Broken: H-C in N=C(C=O)CB(O)O 374, Cl-Cl in ClCl 242
Formed: H-Cl in Cl 431, C-Cl in N=C(C=O)C(Cl)B(O)O 295
ΔH = 616 - 726 = -110 kJ/mol

N=C(CB(O)O)c1ccccc1 + N → Nc1ccccc1 + N=CCB(O)O
Broken: C-C in N=C(CB(O)O)c1ccccc1 430, N-H in N 449
Formed: C-N in Nc1ccccc1 435, C-H in N=CCB(O)O 403
ΔH = 879 - 838 = 41 kJ/mol

N=C(CBr)C(F)F + O → OC(F)F + N=CCBr
Broken: C-C in N=C(CBr)C(F)F 386, O-H in O 496
Formed: C-O in OC(F)F 468, C-H in N=CCBr 410
ΔH = 882 - 878 = 4 kJ/mol

N=C(CC(F)F)C(F)(F)F + O → N=C(O)CC(F)F + FC(F)F
Broken: C-C in N=C(CC(F)F)C(F)(F)F 382, O-H in O 496
Formed: C-O in N=C(O)CC(F)F 452, C-H in FC(F)F 446
ΔH = 878 - 898 = -20 kJ/mol